**Computed electron affinities of radicals (isolated molecules, 298.15 K, from a machine-learned potential, ±2 kJ/mol)**

radical: anion | electron affinity (kJ/mol)
C=CC1CC(C[NH])OC1=O: C=CC1CC(C[NH-])OC1=O | 141.1
C=CC1C[C](C2CC2)C(=O)O1: C=CC1C[C-](C2CC2)C(=O)O1 | 156.7
C=CC1C[C](CC)C(=O)O1: C=CC1C[C-](CC)C(=O)O1 | 161.1
C=CC1C[C](Cc2ccccc2)C(=O)O1: C=CC1C[C-](Cc2ccccc2)C(=O)O1 | 181.8
C=C[C]1CC(C2CC2)OC1=O: C=C[C-]1CC(C2CC2)OC1=O | 183.1
C=CC1C[C](C=O)OC1=O: C=CC1C[C-](C=O)OC1=O | 189.7
C=C[C]1CC(CN)OC1=O: C=C[C-]1CC(CN)OC1=O | 189.8
C=C[C]1CC(CO)OC1=O: C=C[C-]1CC(CO)OC1=O | 199.5
C=C[C]1CC(C=O)OC1=O: C=C[C-]1CC(C=O)OC1=O | 215.0
C=CC1CC(C[O])OC1=O: C=CC1CC(C[O-])OC1=O | 254.2
C=CC1C[C](C=O)C(=O)O1: C=CC1C[C-](C=O)C(=O)O1 | 283.4